Relaxed molecules, calculated positions (Å). Atoms in the order of the SMILES, hydrogens last

Positions:
O1 2.033 3.300 1.039
C2 0.620 3.239 1.104
C3 0.127 2.106 2.000
C4 0.557 0.765 1.471
C5 1.708 0.140 1.950
C6 2.129 -1.069 1.408
C7 1.403 -1.664 0.383
C8 0.247 -1.062 -0.114
C9 -0.540 -1.703 -1.215
C10 -0.846 -0.906 -2.510
C11 -2.217 -1.611 -2.567
C12 -2.070 -1.904 -1.060
C13 -0.156 0.153 0.440
H14 2.347 2.448 0.726
H15 0.298 4.198 1.503
H16 0.192 3.127 0.103
H17 0.522 2.256 3.004
H18 -0.962 2.157 2.055
H19 2.267 0.600 2.755
H20 3.019 -1.550 1.788
H21 1.731 -2.608 -0.033
H22 -0.080 -2.656 -1.482
H23 -0.959 0.154 -2.285
H24 -0.161 -1.023 -3.347
H25 -2.167 -2.527 -3.153
H26 -3.075 -1.028 -2.892
H27 -2.502 -1.104 -0.459
H28 -2.414 -2.862 -0.678
H29 -1.054 0.637 0.069

Bonds of each atom but hydrogen, with their lengths:
O1: C2 1.416, H14 0.960
C2: O1 1.416, C3 1.526, H15 1.087, H16 1.094
C3: C2 1.526, C4 1.504, H17 1.089, H18 1.092
C4: C3 1.504, C5 1.395, C13 1.395
C5: C4 1.395, C6 1.390, H19 1.083
C6: C5 1.390, C7 1.390, H20 1.081
C7: C6 1.390, C8 1.395, H21 1.082
C8: C7 1.395, C9 1.497, C13 1.395
C9: C8 1.497, C10 1.551, C12 1.551, H22 1.091
C10: C9 1.551, C11 1.543, H23 1.089, H24 1.088
C11: C10 1.543, C12 1.542, H25 1.089, H26 1.087
C12: C9 1.551, C11 1.542, H27 1.090, H28 1.087
C13: C4 1.395, C8 1.395, H29 1.085

Aromatic bonds: C4:C5, C4:C13, C5:C6, C6:C7, C7:C8, C8:C13

SMILES: OCCc1cccc(C2CCC2)c1

---

Positions:
C1 -1.178 -1.939 -1.098
P2 -2.391 -0.952 -0.132
C3 -3.749 -0.926 -1.371
C4 -1.776 0.772 -0.394
C5 -0.727 1.228 0.626
C6 -0.429 2.723 0.451
N7 0.515 3.297 1.399
C8 0.528 0.393 0.552
C9 0.881 -0.469 1.587
C10 2.009 -1.280 1.506
C11 2.828 -1.241 0.378
N12 3.928 -2.093 0.262
C13 2.485 -0.373 -0.663
C14 1.357 0.428 -0.571
H15 -0.985 -1.494 -2.077
H16 -1.587 -2.940 -1.240
H17 -0.238 -2.027 -0.557
H18 -4.556 -0.281 -1.023
H19 -4.151 -1.932 -1.487
H20 -3.404 -0.571 -2.344
H21 -2.653 1.421 -0.315
H22 -1.388 0.878 -1.414
H23 -1.153 1.093 1.626
H24 -0.045 2.900 -0.557
H25 -1.366 3.277 0.526
H26 0.165 3.190 2.343
H27 1.388 2.786 1.362
H28 0.256 -0.522 2.469
H29 2.253 -1.948 2.321
H30 4.646 -1.758 -0.358
H31 4.316 -2.387 1.142
H32 3.106 -0.334 -1.549
H33 1.114 1.082 -1.399

Bonds of each atom but hydrogen, with their lengths:
C1: P2 1.838, H15 1.093, H16 1.091, H17 1.088
P2: C1 1.838, C3 1.838, C4 1.849
C3: P2 1.838, H18 1.090, H19 1.090, H20 1.092
C4: P2 1.849, C5 1.533, H21 1.094, H22 1.096
C5: C4 1.533, C6 1.534, C8 1.509, H23 1.095
C6: C5 1.534, N7 1.456, H24 1.093, H25 1.091
N7: C6 1.456, H26 1.012, H27 1.012
C8: C5 1.509, C9 1.392, C14 1.396
C9: C8 1.392, C10 1.392, H28 1.082
C10: C9 1.392, C11 1.395, H29 1.082
C11: C10 1.395, N12 1.396, C13 1.398
N12: C11 1.396, H30 1.006, H31 1.006
C13: C11 1.398, C14 1.387, H32 1.083
C14: C8 1.396, C13 1.387, H33 1.083

Aromatic bonds: C8:C9, C8:C14, C9:C10, C10:C11, C11:C13, C13:C14

SMILES: CP(C)C[C@H](CN)c1ccc(N)cc1